**Bond dissociation enthalpy by substituent, calculated (gas phase, 298.15 K, machine-learned potential, ±2 kJ/mol)**

substituent     molecule               product                         bond dissociation enthalpy (kJ/mol)
isopropyl       CC(C)C(C#N)CC=O        CC(C)C(C#N)[CH]C=O + [H]        383.6
mercapto        N#CC(S)CC=O            N#CC(S)[CH]C=O + [H]            385.0
4-fluorophenyl  N#CC(CC=O)c1ccc(F)cc1  N#CC([CH]C=O)c1ccc(F)cc1 + [H]  385.3
methyl          CC(C#N)CC=O            CC(C#N)[CH]C=O + [H]            387.6
H               N#CCCC=O               N#CC[CH]C=O + [H]               388.9
difluoromethyl  N#CC(CC=O)C(F)F        N#CC([CH]C=O)C(F)F + [H]        391.8
methylsulfonyl  CS(=O)(=O)C(C#N)CC=O   CS(=O)(=O)C(C#N)[CH]C=O + [H]   392.9
hydroxy         N#CC(O)CC=O            N#CC(O)[CH]C=O + [H]            396.5